**Reaction thermochemistry (computed, gas phase, 298.15 K, ±1.2 kcal/mol)**

reaction: type | ΔH (kcal/mol) | ΔG (kcal/mol)
- CC(C)C(C(O)Oc1nc(N)n[nH]1)C(O)c1ccc2onnc2c1 + C ⇌ CC(C)C(C)C(O)Oc1nc(N)n[nH]1 + OCc1ccc2onnc2c1: exchange of groups with methane | 5.8 | 0.6
- CC(C)C(C(O)Oc1nc(N)n[nH]1)C(O)c1ccc2onnc2c1 + ClCl ⇌ CC(C)C(C(O)Oc1nc(N)n[nH]1)C(O)c1ccc2onnc2c1Cl + Cl: chlorination of the aromatic ring | -25.5 | -25.3
- CC(C)C(C(O)Oc1nc(N)n[nH]1)C(O)c1ccc2onnc2c1 ⇌ CC(C)C(C(=O)c1ccc2onnc2c1)C(O)Oc1nc(N)n[nH]1 + [H][H]: loss of hydrogen from the alcohol | 13.1 | 3.3
- CC(C)C(C(O)Oc1nc(N)n[nH]1)C(O)c1ccc2onnc2c1 ⇌ CC(C)C(C(=O)Oc1nc(N)n[nH]1)C(O)c1ccc2onnc2c1 + [H][H]: loss of hydrogen from the alcohol | 9.4 | -0.6